Conformers, calculated (gas phase, atoms numbered as in the SMILES, hydrogens last, ±0.1 kcal/mol)

Sc1ccnc(Oc2ccccc2)n1:

conformer,shape,energy above the lowest (kcal/mol)
1,H15-S1-C2-C3 -180°; N5-C6-O7-C8 1°; C6-O7-C8-C9 92°,0.00
2,H15-S1-C2-C3 179°; N5-C6-O7-C8 -4°; C6-O7-C8-C9 108°,0.03
3,H15-S1-C2-C3 180°; N5-C6-O7-C8 177°; C6-O7-C8-C9 105°,0.04
4,H15-S1-C2-C3 179°; N5-C6-O7-C8 177°; C6-O7-C8-C9 113°,0.10

COc1ccc([C@@H](O)/C=C/C(=O)C(=O)O)cc1:

conformer,shape,energy above the lowest (kcal/mol)
1,C1-O2-C3-C4 0°; C5-C6-C7-O8 -52°; C6-C7-O8-H24 -47°; C6-C7-C9-C10 -119°; C9-C10-C11-O12 -179°; hydrogen bond O15-H···O12 1.92 Å,0.00
2,C1-O2-C3-C4 179°; C5-C6-C7-O8 135°; C6-C7-O8-H24 -52°; C6-C7-C9-C10 15°; C9-C10-C11-O12 -3°; hydrogen bond O15-H···O12 1.99 Å,0.84
3,C1-O2-C3-C4 179°; C5-C6-C7-O8 156°; C6-C7-O8-H24 178°; C6-C7-C9-C10 113°; C9-C10-C11-O12 -2°; hydrogen bond O15-H···O12 2.00 Å,1.02
4,C1-O2-C3-C4 -180°; C5-C6-C7-O8 -23°; C6-C7-O8-H24 179°; C6-C7-C9-C10 115°; C9-C10-C11-O12 0°; hydrogen bond O15-H···O12 2.00 Å,1.12
5,C1-O2-C3-C4 179°; C5-C6-C7-O8 136°; C6-C7-O8-H24 -46°; C6-C7-C9-C10 109°; C9-C10-C11-O12 -177°; hydrogen bond O15-H···O12 1.93 Å,1.35

COc1ccc([C@@H](O)/C=C\C(=O)C(=O)O)cc1:

conformer,shape,energy above the lowest (kcal/mol)
1,C1-O2-C3-C4 180°; C5-C6-C7-O8 -44°; C6-C7-O8-H24 -53°; C6-C7-C9-C10 94°; C9-C10-C11-O12 -10°; hydrogen bond O15-H···O12 1.98 Å,0.00
2,C1-O2-C3-C4 -179°; C5-C6-C7-O8 138°; C6-C7-O8-H24 -54°; C6-C7-C9-C10 93°; C9-C10-C11-O12 -8°; hydrogen bond O15-H···O12 1.98 Å,0.11
3,C1-O2-C3-C4 -179°; C5-C6-C7-O8 170°; C6-C7-O8-H24 -170°; C6-C7-C9-C10 130°; C9-C10-C11-O12 -141°; hydrogen bond O8-H···O14 2.05 Å; hydrogen bond O15-H···O12 1.96 Å,1.57
4,C1-O2-C3-C4 0°; C5-C6-C7-O8 155°; C6-C7-O8-H24 -171°; C6-C7-C9-C10 131°; C9-C10-C11-O12 -142°; hydrogen bond O8-H···O14 2.06 Å; hydrogen bond O15-H···O12 1.96 Å,1.73
5,C1-O2-C3-C4 -1°; C5-C6-C7-O8 10°; C6-C7-O8-H24 69°; C6-C7-C9-C10 -32°; C9-C10-C11-O12 133°; hydrogen bond O8-H···O14 1.96 Å; hydrogen bond O15-H···O12 1.99 Å,1.78

O=C(Nc1cnncn1)N[C@@H]1CS1:

conformer,shape,energy above the lowest (kcal/mol)
1,O1-C2-N3-C4 -178°; C2-N3-C4-C5 178°; O1-C2-N10-C11 3°; C2-N10-C11-C12 -108°; hydrogen bond N10-H···N9 1.96 Å,0.00
2,O1-C2-N3-C4 -1°; C2-N3-C4-C5 -13°; O1-C2-N10-C11 178°; C2-N10-C11-C12 155°,2.11
3,O1-C2-N3-C4 1°; C2-N3-C4-C5 5°; O1-C2-N10-C11 -6°; C2-N10-C11-C12 -85°,2.62
4,O1-C2-N3-C4 2°; C2-N3-C4-C5 -2°; O1-C2-N10-C11 5°; C2-N10-C11-C12 -117°,2.66
5,O1-C2-N3-C4 0°; C2-N3-C4-C5 1°; O1-C2-N10-C11 -168°; C2-N10-C11-C12 -83°,3.55